# Fish cut from silver chloride, Ag16Cl16, calculated

Root-mean-square spreads of the atoms along three axes (Å): as cut 5.2 × 2.3 × 1.3, relaxed 3.0 × 2.1 × 2.0

Energy released: 8.6 eV, ±2%

* * *

# Wagon cut from potassium bromide, K24Br24, heated, 1.5 ps at each temperature

temperature (K)  bonds left from before heating  pieces  outcome
300              100%                            1       bends but holds
700              92%                             1       bends but holds
1100             85%                             1       bends but holds
1600             70%                             1       loses its order
2200             53%                             1       loses its order